A distorted molecule, calculated positions (bohr) and forces (hartree/bohr, ±0.00018). Atoms in the order of the SMILES, hydrogens last

CC[C@H]1COC(=O)[C@@H]1c1ccc(OC)cc1

Energy above the relaxed shape: 0.0541 hartree

Positions:
C1 2.668 -3.195 6.014
C2 0.584 -2.057 4.382
C3 0.271 -3.492 1.847
C4 -0.716 -6.250 2.147
O5 -1.789 -6.895 -0.294
C6 -2.538 -4.690 -1.484
O7 -3.502 -4.530 -3.532
C8 -1.798 -2.314 0.131
C9 -1.052 -0.056 -1.264
C10 -1.998 2.265 -0.602
C11 -1.226 4.524 -1.703
C12 0.393 4.475 -3.748
O13 1.367 6.431 -5.018
C14 0.479 8.730 -4.238
C15 1.418 1.970 -4.579
C16 0.522 -0.274 -3.286
H17 2.931 -2.201 7.834
H18 2.188 -5.159 6.380
H19 4.406 -3.252 4.942
H20 1.045 -0.175 4.020
H21 -1.174 -2.188 5.540
H22 2.100 -3.301 0.902
H23 -1.976 -6.437 3.602
H24 0.839 -7.424 2.472
H25 -3.398 -1.977 1.493
H26 -3.206 2.449 1.082
H27 -1.761 6.414 -1.170
H28 1.364 10.272 -5.652
H29 -1.563 8.910 -4.480
H30 1.072 9.289 -2.405
H31 2.762 1.962 -5.950
H32 1.252 -1.895 -4.044

Forces:
C1 -0.0038 -0.0047 0.0005
C2 -0.0148 -0.0419 0.0135
C3 -0.0151 0.0152 0.0179
C4 0.0386 0.0387 -0.0540
O5 -0.0106 0.0202 0.0000
C6 0.0046 0.0242 -0.0018
O7 0.0044 -0.0188 0.0127
C8 -0.0101 -0.0481 0.0359
C9 -0.0227 -0.0031 0.0016
C10 -0.0068 0.0216 0.0308
C11 0.0071 0.0140 -0.0213
C12 0.0366 -0.0890 -0.0166
O13 0.0045 -0.0097 -0.0027
C14 0.0083 0.0720 -0.0576
C15 -0.0798 0.0199 0.0824
C16 0.0334 0.0917 -0.0421
H17 -0.0006 -0.0049 -0.0116
H18 0.0010 -0.0022 0.0066
H19 0.0087 0.0037 0.0015
H20 0.0012 0.0340 -0.0078
H21 0.0065 0.0062 -0.0135
H22 -0.0014 -0.0121 -0.0039
H23 -0.0399 -0.0026 0.0334
H24 0.0200 -0.0250 0.0022
H25 0.0081 0.0011 -0.0172
H26 0.0035 -0.0053 -0.0106
H27 -0.0120 -0.0053 0.0133
H28 -0.0190 -0.0359 0.0319
H29 -0.0001 -0.0020 0.0045
H30 0.0040 -0.0002 0.0209
H31 0.0335 -0.0044 -0.0402
H32 0.0126 -0.0473 -0.0085